A relaxed molecule, calculated positions (Å). Atoms in the order of the SMILES, hydrogens last

O1: at (-1.373, -0.268, 1.640)
C2: at (-0.612, 0.842, 1.911)
C3: at (-1.237, 1.891, 2.439)
F4: at (-0.540, 2.980, 2.829)
C5: at (0.862, 0.779, 1.663)
C6: at (1.244, 0.991, 0.189)
C7: at (0.628, -0.030, -0.729)
C8: at (1.130, -1.334, -0.779)
C9: at (0.530, -2.298, -1.580)
C10: at (-0.584, -1.973, -2.347)
C11: at (-1.091, -0.680, -2.309)
C12: at (-0.488, 0.284, -1.505)
H13: at (-1.045, -0.670, 0.828)
H14: at (-2.296, 1.953, 2.628)
H15: at (1.351, 1.540, 2.269)
H16: at (1.222, -0.196, 1.998)
H17: at (2.331, 0.946, 0.106)
H18: at (0.934, 1.990, -0.115)
H19: at (1.997, -1.591, -0.184)
H20: at (0.933, -3.301, -1.606)
H21: at (-1.052, -2.722, -2.969)
H22: at (-1.957, -0.420, -2.902)
H23: at (-0.890, 1.287, -1.473)

Bonds of each atom but hydrogen, with their lengths:
O1: C2 1.373, H13 0.964
C2: O1 1.373, C3 1.330, C5 1.496
C3: C2 1.330, F4 1.350, H14 1.078
F4: C3 1.350
C5: C2 1.496, C6 1.537, H15 1.089, H16 1.092
C6: C5 1.537, C7 1.505, H17 1.091, H18 1.089
C7: C6 1.505, C8 1.398, C12 1.395
C8: C7 1.398, C9 1.390, H19 1.082
C9: C8 1.390, C10 1.391, H20 1.081
C10: C9 1.391, C11 1.389, H21 1.080
C11: C10 1.389, C12 1.393, H22 1.081
C12: C7 1.395, C11 1.393, H23 1.081

Double bond: C2=C3
Aromatic bonds: C7:C8, C7:C12, C8:C9, C9:C10, C10:C11, C11:C12

C2=C3 E: O1 and F4 on opposite sides

SMILES: O/C(=C/F)CCc1ccccc1